Computed acidities (gas phase, 298.15 K, ±0.4 kcal/mol):

**C=C(O)CBr**

ion formed: atom; deprotonation enthalpy (kcal/mol)
- C=C([O-])CBr: O; 347.3

**CC(O)C(=O)OCF**

- CC([O-])C(=O)OCF: O; 361.0
- C[C-](O)C(=O)OCF: C; 361.4